**Calculated conformers (gas phase, atoms numbered as in the SMILES, hydrogens last, machine-learned potential, ±0.4 kJ/mol)**

**CS(=O)(=O)NC(=S)NB(O)O**

conformer: shape | relative energy (kJ/mol)
1: C1-S2-N5-C6 66°; S2-N5-C6-S7 -155°; N5-C6-N8-B9 -179°; C6-N8-B9-O10 180°; N8-B9-O10-H17 179°; hydrogen bond N8-H···O3 1.97 Å | 0.0
2: C1-S2-N5-C6 66°; S2-N5-C6-S7 -152°; N5-C6-N8-B9 -178°; C6-N8-B9-O10 180°; N8-B9-O10-H17 1°; hydrogen bond N8-H···O3 1.93 Å | 16.9
3: C1-S2-N5-C6 -71°; S2-N5-C6-S7 14°; N5-C6-N8-B9 2°; C6-N8-B9-O10 177°; N8-B9-O10-H17 -2°; hydrogen bond N5-H···O11 1.89 Å | 29.3

**CN(C)[C@H]1[C@H](OC(=O)c2ccnc3ccccc23)CC[C@H]1P(C)C**

1: C1-N2-C4-C5 -53°; C4-C5-O6-C7 82°; C5-O6-C7-O8 4°; O6-C7-C9-C10 26°; C20-C21-P22-C23 -173° | 0.0
2: C1-N2-C4-C5 169°; C4-C5-O6-C7 165°; C5-O6-C7-O8 -1°; O6-C7-C9-C10 -26°; C20-C21-P22-C23 -161° | 0.4
3: C1-N2-C4-C5 -53°; C4-C5-O6-C7 162°; C5-O6-C7-O8 0°; O6-C7-C9-C10 -157°; C20-C21-P22-C23 -173° | 6.0
4: C1-N2-C4-C5 175°; C4-C5-O6-C7 164°; C5-O6-C7-O8 -1°; O6-C7-C9-C10 -25°; C20-C21-P22-C23 -55° | 6.7
5: C1-N2-C4-C5 170°; C4-C5-O6-C7 -65°; C5-O6-C7-O8 -3°; O6-C7-C9-C10 -22°; C20-C21-P22-C23 -162° | 7.4

**CN(C)[C@H]1[C@H](OC(=O)c2ccnc3ccccc23)CC[C@@H]1P(C)C**

1: C1-N2-C4-C5 65°; C4-C5-O6-C7 165°; C5-O6-C7-O8 -2°; O6-C7-C9-C10 -21°; C20-C21-P22-C23 161° | 0.0
2: C1-N2-C4-C5 -51°; C4-C5-O6-C7 76°; C5-O6-C7-O8 4°; O6-C7-C9-C10 -31°; C20-C21-P22-C23 -177° | 0.3
3: C1-N2-C4-C5 176°; C4-C5-O6-C7 158°; C5-O6-C7-O8 1°; O6-C7-C9-C10 20°; C20-C21-P22-C23 -42° | 3.0
4: C1-N2-C4-C5 56°; C4-C5-O6-C7 159°; C5-O6-C7-O8 -3°; O6-C7-C9-C10 -24°; C20-C21-P22-C23 174° | 3.4
5: C1-N2-C4-C5 161°; C4-C5-O6-C7 159°; C5-O6-C7-O8 6°; O6-C7-C9-C10 -142°; C20-C21-P22-C23 177° | 7.4

**CN(C)[C@H]1[C@@H](OC(=O)c2ccnc3ccccc23)CC[C@H]1P(C)C**

1: C1-N2-C4-C5 -173°; C4-C5-O6-C7 -113°; C5-O6-C7-O8 -11°; O6-C7-C9-C10 -38°; C20-C21-P22-C23 -77° | 0.0
2: C1-N2-C4-C5 51°; C4-C5-O6-C7 -167°; C5-O6-C7-O8 -4°; O6-C7-C9-C10 -153°; C20-C21-P22-C23 -174° | 3.3
3: C1-N2-C4-C5 -50°; C4-C5-O6-C7 -79°; C5-O6-C7-O8 1°; O6-C7-C9-C10 -149°; C20-C21-P22-C23 -72° | 4.3
4: C1-N2-C4-C5 -73°; C4-C5-O6-C7 -72°; C5-O6-C7-O8 -4°; O6-C7-C9-C10 135°; C20-C21-P22-C23 -164° | 6.6

**CN(C)[C@@H]1[C@H](OC(=O)c2ccnc3ccccc23)CC[C@H]1P(C)C**

1: C1-N2-C4-C5 -64°; C4-C5-O6-C7 165°; C5-O6-C7-O8 0°; O6-C7-C9-C10 -20°; C20-C21-P22-C23 -61° | 0.0
2: C1-N2-C4-C5 -57°; C4-C5-O6-C7 145°; C5-O6-C7-O8 6°; O6-C7-C9-C10 25°; C20-C21-P22-C23 -59° | 0.7
3: C1-N2-C4-C5 67°; C4-C5-O6-C7 68°; C5-O6-C7-O8 10°; O6-C7-C9-C10 32°; C20-C21-P22-C23 55° | 3.9
4: C1-N2-C4-C5 52°; C4-C5-O6-C7 159°; C5-O6-C7-O8 0°; O6-C7-C9-C10 -26°; C20-C21-P22-C23 -68° | 5.8
5: C1-N2-C4-C5 65°; C4-C5-O6-C7 76°; C5-O6-C7-O8 2°; O6-C7-C9-C10 -129°; C20-C21-P22-C23 75° | 7.2

**Nc1ccc([C@H]2CC[C@H](C3CCC3)C2=O)cc1**

1: H18-N1-C2-C3 28°; C4-C5-C6-C7 179°; C8-C9-C10-C11 171° | 0.0
2: H18-N1-C2-C3 157°; C4-C5-C6-C7 -70°; C8-C9-C10-C11 51° | 1.0
3: H18-N1-C2-C3 -27°; C4-C5-C6-C7 108°; C8-C9-C10-C11 -180° | 1.5
4: H18-N1-C2-C3 -156°; C4-C5-C6-C7 -3°; C8-C9-C10-C11 -71° | 1.6
5: H18-N1-C2-C3 156°; C4-C5-C6-C7 176°; C8-C9-C10-C11 76° | 5.1